# Vibrations (computed, isolated molecules, harmonic)

## C#C[C@H]1C[C@@H](S(N)(=O)=O)C[C@@H](OC)N1, C8H14N2O3S

Vibrational wavenumbers, cm⁻¹: 48, 74, 92, 103, 113, 140, 143, 194, 215, 245, 253, 274, 306, 322, 389, 405, 425, 471, 497, 517, 547, 560, 577, 589, 646, 651, 670, 795, 860, 881, 905, 911, 958, 973, 1019, 1062, 1087, 1103, 1123, 1132, 1171, 1178, 1182, 1190, 1192, 1221, 1248, 1282, 1301, 1324, 1339, 1358, 1377, 1398, 1407, 1413, 1469, 1480, 1495, 1498, 1504, 1524, 1592, 2181, 2954, 3016, 3020, 3048, 3054, 3059, 3100, 3118, 3120, 3153, 3462, 3482, 3537, 3650
Zero-point energy: 143.5 kcal/mol
Entropy at 298.15 K (vibrations below 60 cm^-1 counted as 60): 504.6 J/(mol K)
Rotational constants (GHz): 0.809, 0.425, 0.302

## C=C/C=C(/C(=O)[SiH3])c1ccc(F)cc1, C11H11FOSi

Vibrational wavenumbers, cm⁻¹: 36, 53, 61, 75, 91, 117, 172, 186, 217, 228, 314, 365, 379, 386, 419, 424, 441, 505, 519, 570, 634, 642, 674, 710, 730, 750, 811, 830, 847, 868, 914, 926, 946, 957, 962, 963, 977, 979, 1028, 1035, 1113, 1136, 1178, 1182, 1263, 1267, 1309, 1320, 1326, 1393, 1436, 1460, 1552, 1622, 1638, 1649, 1660, 1680, 2247, 2252, 2298, 3137, 3148, 3186, 3189, 3207, 3217, 3221, 3247
Zero-point energy: 114.8 kcal/mol
Entropy at 298.15 K (vibrations below 60 cm^-1 counted as 60): 502.9 J/(mol K)
Rotational constants (GHz): 0.926, 0.356, 0.273

## C=C/C=C(\C(=O)[SiH3])c1ccc(F)cc1, C11H11FOSi

Vibrational wavenumbers, cm⁻¹: 37, 53, 60, 86, 114, 132, 160, 172, 220, 292, 298, 327, 346, 383, 418, 425, 434, 508, 551, 563, 616, 643, 650, 670, 739, 756, 828, 833, 853, 905, 929, 944, 945, 951, 956, 960, 965, 980, 1028, 1034, 1072, 1114, 1179, 1211, 1269, 1282, 1301, 1321, 1324, 1357, 1436, 1458, 1549, 1612, 1634, 1655, 1656, 1679, 2255, 2264, 2279, 3134, 3146, 3179, 3190, 3211, 3216, 3217, 3246
Zero-point energy: 114.7 kcal/mol
Entropy at 298.15 K (vibrations below 60 cm^-1 counted as 60): 499.9 J/(mol K)
Rotational constants (GHz): 0.917, 0.366, 0.284

## O=C[C@H](/C=C/OC(F)(F)F)CO, C6H7F3O3

Vibrational wavenumbers, cm⁻¹: 13, 47, 62, 72, 115, 152, 185, 221, 272, 284, 366, 389, 453, 476, 493, 523, 621, 626, 680, 722, 830, 851, 911, 932, 949, 1036, 1090, 1124, 1142, 1160, 1213, 1216, 1236, 1265, 1322, 1336, 1344, 1381, 1393, 1417, 1436, 1508, 1734, 1770, 2946, 3023, 3034, 3112, 3174, 3209, 3815
Zero-point energy: 83.9 kcal/mol
Entropy at 298.15 K (vibrations below 60 cm^-1 counted as 60): 466.1 J/(mol K)
Rotational constants (GHz): 2.353, 0.321, 0.303

## CS(=O)(=O)/C=N\C(=O)CCCO, C6H11NO4S

Vibrational wavenumbers, cm⁻¹: 51, 66, 84, 124, 134, 150, 185, 201, 223, 227, 292, 331, 343, 392, 434, 451, 480, 519, 548, 616, 634, 730, 758, 802, 863, 890, 899, 964, 985, 990, 1053, 1078, 1102, 1132, 1180, 1210, 1220, 1311, 1319, 1355, 1383, 1386, 1398, 1417, 1421, 1454, 1460, 1467, 1476, 1516, 1704, 1774, 3048, 3048, 3052, 3055, 3092, 3097, 3108, 3137, 3161, 3174, 3829
Zero-point energy: 112.9 kcal/mol
Entropy at 298.15 K (vibrations below 60 cm^-1 counted as 60): 474.7 J/(mol K)
Rotational constants (GHz): 1.317, 0.598, 0.507

## O=C(O)CC(=O)O/N=C/c1ccccc1, C10H9NO4

Vibrational wavenumbers, cm⁻¹: 28, 38, 50, 72, 93, 117, 149, 211, 242, 284, 321, 379, 408, 427, 505, 518, 558, 573, 589, 627, 656, 673, 704, 736, 770, 846, 862, 921, 930, 937, 967, 983, 995, 1007, 1013, 1017, 1049, 1104, 1150, 1176, 1198, 1202, 1239, 1277, 1315, 1331, 1359, 1386, 1411, 1456, 1483, 1534, 1624, 1653, 1676, 1825, 1846, 3093, 3135, 3155, 3179, 3187, 3196, 3204, 3212, 3763
Zero-point energy: 112.4 kcal/mol
Entropy at 298.15 K (vibrations below 60 cm^-1 counted as 60): 490.3 J/(mol K)
Rotational constants (GHz): 1.200, 0.321, 0.270